# Computed effects of one substituent (isolated molecules, 298.15 K, ±2 kJ/mol)

## Bond dissociation enthalpy

substituent: molecule, product, bond dissociation enthalpy (kJ/mol)
dimethylamino: CN(C)C(C#N)CC(F)F, CN(C)[CH]C#N + [CH2]C(F)F, 309.6
hydroxy: N#CC(O)CC(F)F, N#C[CH]O + [CH2]C(F)F, 332.7
benzyl: N#CC(Cc1ccccc1)CC(F)F, N#C[CH]Cc1ccccc1 + [CH2]C(F)F, 351.1
nitro: N#CC(CC(F)F)[N+](=O)[O-], N#C[CH][N+](=O)[O-] + [CH2]C(F)F, 351.8
fluoro: N#CC(F)CC(F)F, N#C[CH]F + [CH2]C(F)F, 357.4

carbamoyl: C=CCNc1cccc(C(N)=O)c1, C=CCNc1cc[c]c(C(N)=O)c1 + [H], 468.2
hydroxy: C=CCNc1cccc(O)c1, C=CCNc1cc[c]c(O)c1 + [H], 478.7
carboxy: C=CCNc1cccc(C(=O)O)c1, C=CCNc1cc[c]c(C(=O)O)c1 + [H], 480.4
cyano: C=CCNc1cccc(C#N)c1, C=CCNc1cc[c]c(C#N)c1 + [H], 483.6
nitro: C=CCNc1cccc([N+](=O)[O-])c1, C=CCNc1cc[c]c([N+](=O)[O-])c1 + [H], 487.4

## Deprotonation enthalpy

substituent: molecule, product, deprotonation enthalpy (kJ/mol)
cyano: C#CCC(=O)c1cccc(C#N)c1, C#C[CH-]C(=O)c1cccc(C#N)c1, 1409.9
trifluoromethyl: C#CCC(=O)c1cccc(C(F)(F)F)c1, C#C[CH-]C(=O)c1cccc(C(F)(F)F)c1, 1421.0
methoxycarbonyl: C#CCC(=O)c1cccc(C(=O)OC)c1, C#C[CH-]C(=O)c1cccc(C(=O)OC)c1, 1431.3
fluoro: C#CCC(=O)c1cccc(F)c1, C#C[CH-]C(=O)c1cccc(F)c1, 1431.7
acetoxy: C#CCC(=O)c1cccc(OC(C)=O)c1, C#C[CH-]C(=O)c1cccc(OC(C)=O)c1, 1437.4